Enthalpies of homolysis, calculated (isolated molecules, 298.15 K, machine-learned potential, ±0.6 kcal/mol)

**OCc1c[nH]c2cc(O)ccc12**

| bond | radicals formed | enthalpy of homolysis (kcal/mol) |
| --- | --- | --- |
| C-O | [OH] + [CH2]c1c[nH]c2cc(O)ccc12 | 81.3 |
| C-C | [CH2]O + Oc1ccc2[c]c[nH]c2c1 | 107.2 |
| C-O | OCc1c[nH]c2c[c]ccc12 + [OH] | 111.0 |
| O-H | [O]Cc1c[nH]c2cc(O)ccc12 + [H] | 106.4 |
| C-H | O[CH]c1c[nH]c2cc(O)ccc12 + [H] | 85.5 |
| C-H | OCc1[c][nH]c2cc(O)ccc12 + [H] | 119.3 |
| N-H | OCC1=C[N]c2cc(O)ccc21 + [H] | 89.8 |
| C-H | OCc1c[nH]c2[c]c(O)ccc12 + [H] | 114.8 |
| O-H | [O]c1ccc2c(CO)c[nH]c2c1 + [H] | 83.2 |
| C-H | OCc1c[nH]c2cc(O)[c]cc12 + [H] | 113.5 |
| C-H | OCc1c[nH]c2cc(O)c[c]c12 + [H] | 113.8 |

**OCc1c[nH]c2cc(S)ccc12**

| bond | radicals formed | enthalpy of homolysis (kcal/mol) |
| --- | --- | --- |
| C-O | [OH] + [CH2]c1c[nH]c2cc(S)ccc12 | 81.5 |
| C-C | [CH2]O + Sc1ccc2[c]c[nH]c2c1 | 107.2 |
| C-S | OCc1c[nH]c2c[c]ccc12 + [SH] | 87.8 |
| O-H | [O]Cc1c[nH]c2cc(S)ccc12 + [H] | 105.8 |
| C-H | O[CH]c1c[nH]c2cc(S)ccc12 + [H] | 85.2 |
| C-H | OCc1[c][nH]c2cc(S)ccc12 + [H] | 119.3 |
| N-H | OCC1=C[N]c2cc(S)ccc21 + [H] | 90.3 |
| C-H | OCc1c[nH]c2[c]c(S)ccc12 + [H] | 113.8 |
| S-H | OCc1c[nH]c2cc([S])ccc12 + [H] | 78.0 |
| C-H | OCc1c[nH]c2cc(S)[c]cc12 + [H] | 113.2 |
| C-H | OCc1c[nH]c2cc(S)c[c]c12 + [H] | 113.7 |

**OCc1ccc2c(C(F)(F)F)c[nH]c2c1**

| bond | radicals formed | enthalpy of homolysis (kcal/mol) |
| --- | --- | --- |
| C-O | [OH] + [CH2]c1ccc2c(C(F)(F)F)c[nH]c2c1 | 81.0 |
| C-C | [CH2]O + FC(F)(F)c1c[nH]c2c[c]ccc12 | 99.7 |
| C-C | OCc1ccc2[c]c[nH]c2c1 + F[C](F)F | 119.1 |
| C-F | OCc1ccc2c([C](F)F)c[nH]c2c1 + [F] | 121.0 |
| O-H | [O]Cc1ccc2c(C(F)(F)F)c[nH]c2c1 + [H] | 104.5 |
| C-H | O[CH]c1ccc2c(C(F)(F)F)c[nH]c2c1 + [H] | 82.6 |
| C-H | OCc1[c]cc2c(C(F)(F)F)c[nH]c2c1 + [H] | 113.2 |
| C-H | OCc1c[c]c2c(C(F)(F)F)c[nH]c2c1 + [H] | 114.0 |
| C-H | OCc1ccc2c(C(F)(F)F)[c][nH]c2c1 + [H] | 120.7 |
| N-H | OCc1ccc2c(c1)[N]C=C2C(F)(F)F + [H] | 95.3 |
| C-H | OCc1[c]c2[nH]cc(C(F)(F)F)c2cc1 + [H] | 114.6 |

**OCc1ccc2c(CO)c[nH]c2c1**

| bond | radicals formed | enthalpy of homolysis (kcal/mol) |
| --- | --- | --- |
| C-O | [OH] + [CH2]c1ccc2c(CO)c[nH]c2c1 | 80.3 |
| C-C | [CH2]O + OCc1c[nH]c2c[c]ccc12 | 98.9 |
| C-C | OCc1ccc2[c]c[nH]c2c1 + [CH2]O | 106.5 |
| C-O | [CH2]c1c[nH]c2cc(CO)ccc12 + [OH] | 80.9 |
| O-H | [O]Cc1ccc2c(CO)c[nH]c2c1 + [H] | 103.9 |
| C-H | O[CH]c1ccc2c(CO)c[nH]c2c1 + [H] | 82.2 |
| C-H | OCc1[c]cc2c(CO)c[nH]c2c1 + [H] | 112.8 |
| C-H | OCc1c[c]c2c(CO)c[nH]c2c1 + [H] | 112.9 |
| C-H | O[CH]c1c[nH]c2cc(CO)ccc12 + [H] | 84.5 |
| O-H | [O]Cc1c[nH]c2cc(CO)ccc12 + [H] | 105.9 |
| C-H | OCc1ccc2c(CO)[c][nH]c2c1 + [H] | 118.6 |
| N-H | OCC1=C[N]c2cc(CO)ccc21 + [H] | 91.5 |
| C-H | OCc1[c]c2[nH]cc(CO)c2cc1 + [H] | 114.4 |

**OCc1ccc2c(Cc3ccccc3)c[nH]c2c1**

| bond | radicals formed | enthalpy of homolysis (kcal/mol) |
| --- | --- | --- |
| C-O | [OH] + [CH2]c1ccc2c(Cc3ccccc3)c[nH]c2c1 | 80.8 |
| C-C | [CH2]O + [c]1ccc2c(Cc3ccccc3)c[nH]c2c1 | 99.5 |
| C-C | OCc1ccc2[c]c[nH]c2c1 + [CH2]c1ccccc1 | 98.5 |
| C-C | [CH2]c1c[nH]c2cc(CO)ccc12 + [c]1ccccc1 | 90.5 |
| O-H | [O]Cc1ccc2c(Cc3ccccc3)c[nH]c2c1 + [H] | 104.5 |
| C-H | O[CH]c1ccc2c(Cc3ccccc3)c[nH]c2c1 + [H] | 83.8 |
| C-H | OCc1[c]cc2c(Cc3ccccc3)c[nH]c2c1 + [H] | 113.0 |
| C-H | OCc1c[c]c2c(Cc3ccccc3)c[nH]c2c1 + [H] | 112.9 |
| C-H | OCc1ccc2c([CH]c3ccccc3)c[nH]c2c1 + [H] | 81.4 |
| C-H | OCc1ccc2c(Cc3[c]cccc3)c[nH]c2c1 + [H] | 112.7 |
| C-H | OCc1ccc2c(Cc3c[c]ccc3)c[nH]c2c1 + [H] | 112.3 |
| C-H | OCc1ccc2c(Cc3cc[c]cc3)c[nH]c2c1 + [H] | 112.8 |
| C-H | OCc1ccc2c(Cc3ccccc3)[c][nH]c2c1 + [H] | 119.1 |
| N-H | OCc1ccc2c(c1)[N]C=C2Cc1ccccc1 + [H] | 90.3 |
| C-H | OCc1[c]c2[nH]cc(Cc3ccccc3)c2cc1 + [H] | 114.2 |

**OCc1ccc2c(O)c[nH]c2c1**

| bond | radicals formed | enthalpy of homolysis (kcal/mol) |
| --- | --- | --- |
| C-O | [OH] + [CH2]c1ccc2c(O)c[nH]c2c1 | 80.2 |
| C-C | [CH2]O + Oc1c[nH]c2c[c]ccc12 | 99.3 |
| C-O | OCc1ccc2[c]c[nH]c2c1 + [OH] | 112.5 |
| O-H | [O]Cc1ccc2c(O)c[nH]c2c1 + [H] | 104.3 |
| C-H | O[CH]c1ccc2c(O)c[nH]c2c1 + [H] | 82.3 |
| C-H | OCc1[c]cc2c(O)c[nH]c2c1 + [H] | 113.3 |
| C-H | OCc1c[c]c2c(O)c[nH]c2c1 + [H] | 112.3 |
| O-H | [O]c1c[nH]c2cc(CO)ccc12 + [H] | 74.6 |
| C-H | OCc1ccc2c(O)[c][nH]c2c1 + [H] | 112.0 |
| N-H | OCc1ccc2c(c1)[N]C=C2O + [H] | 83.7 |
| C-H | OCc1[c]c2[nH]cc(O)c2cc1 + [H] | 114.0 |

**OCc1ccc2c(S)c[nH]c2c1**

| bond | radicals formed | enthalpy of homolysis (kcal/mol) |
| --- | --- | --- |
| C-O | [OH] + [CH2]c1ccc2c(S)c[nH]c2c1 | 80.7 |
| C-C | [CH2]O + Sc1c[nH]c2c[c]ccc12 | 99.4 |
| C-S | OCc1ccc2[c]c[nH]c2c1 + [SH] | 95.2 |
| O-H | [O]Cc1ccc2c(S)c[nH]c2c1 + [H] | 104.3 |
| C-H | O[CH]c1ccc2c(S)c[nH]c2c1 + [H] | 82.5 |
| C-H | OCc1[c]cc2c(S)c[nH]c2c1 + [H] | 113.1 |
| C-H | OCc1c[c]c2c(S)c[nH]c2c1 + [H] | 114.0 |
| S-H | OCc1ccc2c([S])c[nH]c2c1 + [H] | 74.5 |
| C-H | OCc1ccc2c(S)[c][nH]c2c1 + [H] | 118.3 |
| N-H | OCc1ccc2c(c1)[N]C=C2S + [H] | 86.7 |
| C-H | OCc1[c]c2[nH]cc(S)c2cc1 + [H] | 114.0 |

**Oc1c[nH]c2cc(C(F)(F)F)ccc12**

| bond | radicals formed | enthalpy of homolysis (kcal/mol) |
| --- | --- | --- |
| C-O | [OH] + FC(F)(F)c1ccc2[c]c[nH]c2c1 | 112.9 |
| C-C | Oc1c[nH]c2c[c]ccc12 + F[C](F)F | 111.8 |
| C-F | Oc1c[nH]c2cc([C](F)F)ccc12 + [F] | 119.4 |
| O-H | [O]c1c[nH]c2cc(C(F)(F)F)ccc12 + [H] | 76.3 |
| C-H | Oc1[c][nH]c2cc(C(F)(F)F)ccc12 + [H] | 114.0 |
| N-H | OC1=C[N]c2cc(C(F)(F)F)ccc21 + [H] | 85.1 |
| C-H | Oc1c[nH]c2[c]c(C(F)(F)F)ccc12 + [H] | 115.1 |
| C-H | Oc1c[nH]c2cc(C(F)(F)F)[c]cc12 + [H] | 114.6 |
| C-H | Oc1c[nH]c2cc(C(F)(F)F)c[c]c12 + [H] | 113.2 |